Computed effects of one substituent (isolated molecules, 298.15 K, from a machine-learned potential, ±0.02 eV):

**Bond dissociation enthalpy**

substituent	molecule	product	bond dissociation enthalpy (eV)
cyanomethyl	C=CCCOCCC#N	C=CCCO[CH]CC#N + [H]	4.163
methylsulfinyl	C=CCCOCS(C)=O	C=CCCO[CH]S(C)=O + [H]	4.124
H	C=CCCOC	[CH2]OCCC=C + [H]	4.173
2-thienyl	C=CCCOCc1cccs1	C=CCCO[CH]c1cccs1 + [H]	3.615
dimethylamino	C=CCCOCN(C)C	C=CCCO[CH]N(C)C + [H]	4.057
chloromethyl	C=CCCOCCCl	C=CCCO[CH]CCl + [H]	4.022

**Proton affinity**

substituent	molecule	product	proton affinity (eV)
trifluoromethyl	O=C(O)c1cnc(C(F)(F)F)cn1	O=C(O)c1cnc(C(F)(F)F)c[nH+]1	8.655
methoxy	COc1cnc(C(=O)O)cn1	COc1c[nH+]c(C(=O)O)cn1	9.235
methylsulfonyl	CS(=O)(=O)c1cnc(C(=O)O)cn1	CS(=O)(=O)c1c[nH+]c(C(=O)O)cn1	8.764
fluoro	O=C(O)c1cnc(F)cn1	O=C(O)c1cnc(F)c[nH+]1	8.759
cyano	N#Cc1cnc(C(=O)O)cn1	N#Cc1c[nH+]c(C(=O)O)cn1	8.545
phenyl	O=C(O)c1cnc(-c2ccccc2)cn1	O=C(O)c1cnc(-c2ccccc2)c[nH+]1	9.299
acetoxy	CC(=O)Oc1cnc(C(=O)O)cn1	CC(=O)Oc1c[nH+]c(C(=O)O)cn1	9.131
isopropyl	CC(C)c1cnc(C(=O)O)cn1	CC(C)c1c[nH+]c(C(=O)O)cn1	9.236
vinyl	C=Cc1cnc(C(=O)O)cn1	C=Cc1c[nH+]c(C(=O)O)cn1	9.189
chloro	O=C(O)c1cnc(Cl)cn1	O=C(O)c1cnc(Cl)c[nH+]1	8.843
dimethylamino	CN(C)c1cnc(C(=O)O)cn1	CN(C)c1c[nH+]c(C(=O)O)cn1	9.597
hydroxy	O=C(O)c1cnc(O)cn1	O=C(O)c1cnc(O)c[nH+]1	9.071
cyclopropyl	O=C(O)c1cnc(C2CC2)cn1	O=C(O)c1cnc(C2CC2)c[nH+]1	9.196
bromo	O=C(O)c1cnc(Br)cn1	O=C(O)c1cnc(Br)c[nH+]1	8.872
carbamoyl	NC(=O)c1cnc(C(=O)O)cn1	NC(=O)c1c[nH+]c(C(=O)O)cn1	8.987
H	O=C(O)c1cnccn1	O=C(O)c1cncc[nH+]1	8.997
nitro	O=C(O)c1cnc([N+](=O)[O-])cn1	O=C(O)c1cnc([N+](=O)[O-])c[nH+]1	8.519
tert-butyl	CC(C)(C)c1cnc(C(=O)O)cn1	CC(C)(C)c1c[nH+]c(C(=O)O)cn1	9.288
benzyl	O=C(O)c1cnc(Cc2ccccc2)cn1	O=C(O)c1cnc(Cc2ccccc2)c[nH+]1	9.322
ethyl	CCc1cnc(C(=O)O)cn1	CCc1c[nH+]c(C(=O)O)cn1	9.205